Vibrations (computed, isolated molecules, harmonic)

CC(C)(C)NS(=O)(=O)c1ccnn1C(=O)O, C8H13N3O4S

Frequencies (harmonic, cm-1): 36, 48, 62, 96, 148, 153, 178, 187, 222, 232, 277, 284, 303, 308, 318, 328, 364, 376, 404, 463, 475, 506, 537, 571, 604, 649, 655, 677, 719, 759, 771, 778, 844, 892, 921, 937, 941, 948, 970, 1023, 1040, 1064, 1066, 1083, 1198, 1208, 1224, 1248, 1256, 1272, 1278, 1356, 1376, 1403, 1406, 1407, 1430, 1442, 1477, 1482, 1488, 1494, 1497, 1509, 1517, 1529, 1562, 1869, 3034, 3037, 3046, 3111, 3116, 3122, 3129, 3131, 3149, 3259, 3286, 3542, 3589
Zero-point energy: 596.3 kJ/mol
Entropy at 298.15 K (vibrations below 60 cm^-1 counted as 60): 520.5 J/(mol K)
Rotational constants (GHz): 0.735, 0.408, 0.360

CC(C)(C)NS(=O)(=O)c1ncccc1NC(=O)[C@@]12CC[C@@H]1NCO2, C15H22N4O4S

Frequencies (harmonic, cm-1): 8, 19, 34, 44, 49, 64, 80, 100, 129, 161, 162, 188, 215, 223, 234, 248, 267, 283, 295, 305, 314, 319, 337, 341, 362, 399, 413, 419, 444, 444, 484, 490, 503, 522, 550, 586, 599, 630, 652, 698, 716, 724, 751, 766, 775, 791, 798, 826, 856, 860, 877, 887, 894, 941, 945, 948, 958, 961, 967, 969, 1009, 1016, 1029, 1054, 1063, 1065, 1070, 1077, 1103, 1128, 1152, 1162, 1165, 1185, 1191, 1214, 1242, 1243, 1247, 1254, 1266, 1269, 1272, 1275, 1296, 1329, 1332, 1364, 1374, 1399, 1403, 1405, 1428, 1431, 1457, 1468, 1476, 1482, 1495, 1496, 1496, 1498, 1509, 1516, 1530, 1536, 1562, 1617, 1630, 1748, 3033, 3040, 3045, 3053, 3080, 3085, 3112, 3118, 3121, 3126, 3127, 3129, 3139, 3148, 3152, 3155, 3188, 3209, 3247, 3496, 3516, 3563
Zero-point energy: 991.3 kJ/mol
Entropy at 298.15 K (vibrations below 60 cm^-1 counted as 60): 657.5 J/(mol K)
Rotational constants (GHz): 0.373, 0.159, 0.130

CC(C)(C)Nc1c[nH]nn1, C6H12N4

Frequencies (harmonic, cm-1): 37, 66, 132, 226, 274, 284, 296, 310, 330, 384, 399, 455, 488, 570, 660, 719, 738, 785, 792, 840, 933, 944, 962, 966, 983, 1045, 1053, 1058, 1075, 1135, 1240, 1257, 1267, 1276, 1313, 1353, 1400, 1404, 1427, 1473, 1482, 1488, 1496, 1506, 1509, 1526, 1542, 1621, 3030, 3033, 3040, 3107, 3111, 3113, 3118, 3123, 3128, 3299, 3524, 3672
Zero-point energy: 495.4 kJ/mol
Entropy at 298.15 K (vibrations below 60 cm^-1 counted as 60): 408.5 J/(mol K)
Rotational constants (GHz): 3.039, 0.836, 0.777

CC(C)(C)Nc1cc([Si](C)(C)C/C=N\O)co1, C12H22N2O2Si

Frequencies (harmonic, cm-1): 13, 23, 33, 53, 62, 78, 83, 106, 128, 156, 165, 182, 186, 205, 226, 252, 272, 278, 284, 306, 323, 344, 349, 385, 397, 404, 426, 453, 488, 531, 624, 642, 654, 662, 698, 705, 708, 750, 778, 784, 787, 812, 820, 826, 860, 864, 906, 914, 933, 944, 954, 963, 968, 974, 1015, 1054, 1062, 1140, 1148, 1170, 1193, 1198, 1247, 1269, 1275, 1284, 1289, 1294, 1333, 1343, 1380, 1400, 1403, 1426, 1447, 1458, 1460, 1466, 1471, 1479, 1484, 1488, 1495, 1506, 1523, 1524, 1556, 1654, 1701, 3027, 3029, 3031, 3032, 3040, 3046, 3105, 3110, 3111, 3113, 3113, 3115, 3116, 3119, 3120, 3125, 3128, 3177, 3250, 3268, 3530, 3849
Zero-point energy: 860.8 kJ/mol
Entropy at 298.15 K (vibrations below 60 cm^-1 counted as 60): 625.7 J/(mol K)
Rotational constants (GHz): 0.931, 0.180, 0.172

CC(C)(C)Nc1nc(S(C)(=O)=O)c(S)n1C(N)=O, C9H16N4O3S2

Frequencies (harmonic, cm-1): 17, 33, 52, 55, 68, 92, 118, 170, 196, 203, 214, 216, 226, 254, 258, 272, 283, 284, 296, 312, 343, 348, 365, 387, 391, 397, 437, 470, 479, 502, 522, 542, 565, 576, 655, 670, 699, 728, 776, 782, 797, 876, 939, 949, 953, 969, 978, 982, 1005, 1052, 1060, 1069, 1117, 1156, 1194, 1240, 1268, 1268, 1283, 1310, 1322, 1348, 1366, 1400, 1403, 1422, 1429, 1455, 1464, 1480, 1496, 1498, 1504, 1513, 1529, 1556, 1560, 1630, 1657, 1782, 2614, 3034, 3038, 3042, 3061, 3110, 3114, 3116, 3129, 3139, 3143, 3168, 3179, 3578, 3583, 3728
Zero-point energy: 695.7 kJ/mol
Entropy at 298.15 K (vibrations below 60 cm^-1 counted as 60): 603.3 J/(mol K)
Rotational constants (GHz): 0.447, 0.284, 0.189

CC(C)(C)Nc1ncc(F)cc1O, C9H13FN2O

Frequencies (harmonic, cm-1): 26, 74, 95, 191, 223, 238, 249, 275, 288, 297, 336, 364, 374, 402, 438, 466, 478, 505, 560, 594, 631, 673, 723, 739, 783, 825, 869, 892, 899, 936, 943, 963, 970, 1013, 1058, 1060, 1170, 1175, 1243, 1246, 1275, 1281, 1294, 1327, 1360, 1406, 1406, 1431, 1450, 1481, 1483, 1486, 1490, 1512, 1513, 1520, 1527, 1640, 1661, 3031, 3034, 3040, 3105, 3110, 3117, 3120, 3125, 3131, 3202, 3225, 3510, 3638
Zero-point energy: 563.5 kJ/mol
Entropy at 298.15 K (vibrations below 60 cm^-1 counted as 60): 454.4 J/(mol K)
Rotational constants (GHz): 1.656, 0.492, 0.426